Binding of pairs of molecules (calculated, gas phase, best geometry found, against the relaxed molecules far apart, machine-learned potential, ±0.1 kcal/mol)

| pair | binding energy (kcal/mol) | closest contact |
| --- | --- | --- |
| Clc1ccccc1 with FF | 1.3 | C···F 2.99 Å |
| CS(C)=O with CCCC | 3.0 | H···H 2.37 Å |
| C#CC=C=CN with Fc1ccccc1 | 5.5 | H···C 2.73 Å |
| COC with C[N+](=O)[O-] | 5.9 | O···H 2.40 Å |